Calculated positions (Å), relaxed molecules. Atoms in the order of the SMILES, hydrogens last

O1: at (-2.720, 1.324, 0.366)
C2: at (-2.184, 0.719, -0.534)
O3: at (-2.864, 0.200, -1.562)
C4: at (-0.684, 0.494, -0.652)
O5: at (-0.124, 1.605, -1.324)
C6: at (-0.064, 0.337, 0.738)
O7: at (-0.129, 1.594, 1.406)
C8: at (1.392, -0.070, 0.659)
B9: at (1.650, -1.538, 0.152)
O10: at (2.901, -2.035, -0.087)
O11: at (0.595, -2.375, -0.046)
H12: at (-3.792, 0.436, -1.432)
H13: at (-0.506, -0.388, -1.261)
H14: at (0.006, 2.276, -0.642)
H15: at (-0.632, -0.414, 1.292)
H16: at (-1.067, 1.797, 1.510)
H17: at (1.818, 0.029, 1.662)
H18: at (1.931, 0.649, 0.035)
H19: at (3.599, -1.396, 0.055)
H20: at (0.879, -3.245, -0.338)

Bonds of each atom but hydrogen, with their lengths:
O1: C2 1.210
C2: O1 1.210, O3 1.337, C4 1.521
O3: C2 1.337, H12 0.966
C4: C2 1.521, O5 1.414, C6 1.530, H13 1.087
O5: C4 1.414, H14 0.966
C6: C4 1.530, O7 1.425, C8 1.514, H15 1.092
O7: C6 1.425, H16 0.965
C8: C6 1.514, B9 1.574, H17 1.094, H18 1.094
B9: C8 1.574, O10 1.367, O11 1.361
O10: B9 1.367, H19 0.957
O11: B9 1.361, H20 0.961

Double bond: O1=C2

SMILES: O=C(O)[C@@H](O)[C@H](O)CB(O)O

---

C1: at (-0.531, -0.521, 2.150)
P2: at (-1.042, -0.608, 0.430)
C3: at (-2.115, 0.813, 0.198)
O4: at (-1.601, -1.901, 0.001)
C5: at (0.435, -0.216, -0.501)
C6: at (1.065, -0.905, -1.487)
C7: at (2.205, -0.133, -1.883)
C8: at (2.156, 0.959, -1.090)
F9: at (2.935, 2.008, -1.001)
O10: at (1.120, 0.961, -0.246)
H11: at (-0.041, 0.429, 2.360)
H12: at (-1.407, -0.630, 2.786)
H13: at (0.159, -1.338, 2.351)
H14: at (-2.990, 0.704, 0.836)
H15: at (-2.435, 0.843, -0.842)
H16: at (-1.593, 1.736, 0.446)
H17: at (0.740, -1.854, -1.875)
H18: at (2.943, -0.349, -2.633)

Bonds of each atom but hydrogen, with their lengths:
C1: P2 1.796, H11 1.089, H12 1.088, H13 1.088
P2: C1 1.796, C3 1.796, O4 1.473, C5 1.789
C3: P2 1.796, H14 1.088, H15 1.089, H16 1.089
O4: P2 1.473
C5: P2 1.789, C6 1.358, O10 1.385
C6: C5 1.358, C7 1.433, H17 1.076
C7: C6 1.433, C8 1.350, H18 1.074
C8: C7 1.350, F9 1.310, O10 1.336
F9: C8 1.310
O10: C5 1.385, C8 1.336

Double bond: P2=O4
Aromatic bonds: C5:C6, C5:O10, C6:C7, C7:C8, C8:O10

SMILES: CP(C)(=O)c1ccc(F)o1

---

C1: at (-2.534, -2.662, -0.841)
O2: at (-1.238, -2.828, -1.436)
C3: at (-0.219, -2.542, -0.625)
O4: at (-0.346, -2.189, 0.522)
C5: at (1.091, -2.749, -1.340)
C6: at (2.313, -2.227, -0.620)
O7: at (3.332, -2.843, -0.548)
O8: at (2.242, -1.012, 0.020)
C9: at (1.301, -0.061, -0.312)
O10: at (0.814, 0.004, -1.404)
C11: at (1.063, 0.827, 0.872)
C12: at (0.038, 1.950, 0.702)
C13: at (-0.042, 2.680, 2.042)
C14: at (0.483, 2.937, -0.376)
C15: at (-1.339, 1.381, 0.365)
H16: at (-2.636, -3.309, 0.026)
H17: at (-3.243, -2.936, -1.613)
H18: at (-2.674, -1.628, -0.538)
H19: at (1.251, -3.816, -1.479)
H20: at (1.028, -2.288, -2.323)
H21: at (2.036, 1.235, 1.160)
H22: at (0.765, 0.158, 1.683)
H23: at (-0.759, 3.499, 1.984)
H24: at (-0.362, 2.006, 2.837)
H25: at (0.927, 3.099, 2.321)
H26: at (1.466, 3.350, -0.142)
H27: at (0.530, 2.462, -1.354)
H28: at (-0.223, 3.767, -0.434)
H29: at (-1.341, 0.900, -0.612)
H30: at (-1.647, 0.648, 1.113)
H31: at (-2.078, 2.183, 0.352)

Bonds of each atom but hydrogen, with their lengths:
C1: O2 1.436, H16 1.087, H17 1.083, H18 1.087
O2: C1 1.436, C3 1.333
C3: O2 1.333, O4 1.207, C5 1.507
O4: C3 1.207
C5: C3 1.507, C6 1.511, H19 1.088, H20 1.088
C6: C5 1.511, O7 1.193, O8 1.375
O7: C6 1.193
O8: C6 1.375, C9 1.378
C9: O8 1.378, O10 1.197, C11 1.499
O10: C9 1.197
C11: C9 1.499, C12 1.530, H21 1.094, H22 1.093
C12: C11 1.530, C13 1.528, C14 1.528, C15 1.528
C13: C12 1.528, H23 1.090, H24 1.090, H25 1.092
C14: C12 1.528, H26 1.092, H27 1.088, H28 1.091
C15: C12 1.528, H29 1.089, H30 1.092, H31 1.091

Double bonds: C3=O4, C6=O7, C9=O10

SMILES: COC(=O)CC(=O)OC(=O)CC(C)(C)C

---

C1: at (-2.074, -0.227, 0.361)
C2: at (-0.785, 0.534, 0.239)
C3: at (-0.739, 1.824, 0.601)
C4: at (0.459, 2.703, 0.561)
Cl5: at (0.326, 3.913, -0.772)
C6: at (0.403, -0.222, -0.271)
C7: at (0.240, -1.331, -1.344)
C8: at (1.369, -2.111, -0.638)
C9: at (1.061, -1.296, 0.636)
H10: at (-2.461, -0.492, -0.624)
H11: at (-2.827, 0.363, 0.877)
H12: at (-1.932, -1.159, 0.909)
H13: at (-1.646, 2.298, 0.956)
H14: at (0.552, 3.288, 1.471)
H15: at (1.384, 2.165, 0.390)
H16: at (1.178, 0.461, -0.615)
H17: at (0.374, -1.045, -2.385)
H18: at (-0.712, -1.850, -1.235)
H19: at (1.284, -3.193, -0.584)
H20: at (2.344, -1.848, -1.046)
H21: at (1.887, -0.979, 1.270)
H22: at (0.311, -1.796, 1.248)

Bonds of each atom but hydrogen, with their lengths:
C1: C2 1.502, H10 1.091, H11 1.087, H12 1.090
C2: C1 1.502, C3 1.341, C6 1.498
C3: C2 1.341, C4 1.486, H13 1.083
C4: C3 1.486, Cl5 1.805, H14 1.086, H15 1.084
Cl5: C4 1.805
C6: C2 1.498, C7 1.552, C9 1.552, H16 1.089
C7: C6 1.552, C8 1.543, H17 1.088, H18 1.090
C8: C7 1.543, C9 1.543, H19 1.087, H20 1.089
C9: C6 1.552, C8 1.543, H21 1.088, H22 1.090

Double bond: C2=C3

SMILES: C/C(=C/CCl)C1CCC1

---

C1: at (-3.690, 2.213, 2.370)
O2: at (-2.538, 1.479, 2.739)
C3: at (-1.829, 0.903, 1.734)
C4: at (-2.160, 0.990, 0.386)
C5: at (-1.352, 0.356, -0.558)
C6: at (-0.230, -0.361, -0.176)
C7: at (0.623, -1.066, -1.200)
N8: at (2.044, -0.793, -1.003)
S9: at (2.501, 0.714, -1.600)
C10: at (4.231, 0.477, -1.200)
O11: at (2.420, 0.742, -3.070)
C12: at (0.445, -2.574, -1.158)
O13: at (1.344, -3.370, -1.097)
O14: at (-0.846, -2.920, -1.238)
C15: at (0.094, -0.437, 1.182)
C16: at (-0.695, 0.185, 2.129)
H17: at (-4.421, 1.573, 1.873)
H18: at (-4.110, 2.593, 3.295)
H19: at (-3.433, 3.048, 1.716)
H20: at (-3.024, 1.545, 0.057)
H21: at (-1.608, 0.429, -1.606)
H22: at (0.289, -0.767, -2.202)
H23: at (2.605, -1.546, -1.394)
H24: at (4.345, 0.369, -0.125)
H25: at (4.588, -0.406, -1.730)
H26: at (4.755, 1.358, -1.559)
H27: at (-0.874, -3.885, -1.234)
H28: at (0.979, -0.979, 1.487)
H29: at (-0.456, 0.136, 3.181)

Bonds of each atom but hydrogen, with their lengths:
C1: O2 1.415, H17 1.091, H18 1.085, H19 1.091
O2: C1 1.415, C3 1.358
C3: O2 1.358, C4 1.391, C16 1.399
C4: C3 1.391, C5 1.395, H20 1.078
C5: C4 1.395, C6 1.385, H21 1.081
C6: C5 1.385, C7 1.508, C15 1.398
C7: C6 1.508, N8 1.460, C12 1.519, H22 1.098
N8: C7 1.460, S9 1.684, H23 1.017
S9: N8 1.684, C10 1.791, O11 1.472
C10: S9 1.791, H24 1.086, H25 1.090, H26 1.086
O11: S9 1.472
C12: C7 1.519, O13 1.202, O14 1.339
O13: C12 1.202
O14: C12 1.339, H27 0.965
C15: C6 1.398, C16 1.381, H28 1.082
C16: C3 1.399, C15 1.381, H29 1.080

Double bonds: S9=O11, C12=O13
Aromatic bonds: C3:C4, C3:C16, C4:C5, C5:C6, C6:C15, C15:C16

SMILES: COc1ccc([C@@H](N[S@@](C)=O)C(=O)O)cc1

---

C1: at (2.518, -1.422, 0.220)
C2: at (1.726, -2.303, -0.399)
C3: at (1.145, -3.512, 0.265)
N4: at (1.448, -2.234, -1.779)
C5: at (0.716, -1.294, -2.245)
C6: at (0.044, -0.238, -1.505)
C7: at (-0.678, 0.665, -2.184)
O8: at (-1.381, 1.703, -1.672)
C9: at (-1.324, 1.869, -0.294)
C10: at (-0.281, 2.595, 0.259)
C11: at (-0.254, 2.791, 1.635)
C12: at (-1.262, 2.267, 2.438)
C13: at (-2.302, 1.544, 1.864)
C14: at (-2.337, 1.339, 0.489)
H15: at (2.786, -1.561, 1.258)
H16: at (2.938, -0.580, -0.311)
H17: at (0.056, -3.489, 0.206)
H18: at (1.440, -3.562, 1.311)
H19: at (1.477, -4.414, -0.248)
H20: at (0.564, -1.296, -3.323)
H21: at (0.138, -0.201, -0.430)
H22: at (-0.768, 0.641, -3.261)
H23: at (0.491, 2.993, -0.385)
H24: at (0.554, 3.357, 2.079)
H25: at (-1.236, 2.422, 3.507)
H26: at (-3.086, 1.138, 2.486)
H27: at (-3.134, 0.780, 0.019)

Bonds of each atom but hydrogen, with their lengths:
C1: C2 1.337, H15 1.081, H16 1.080
C2: C1 1.337, C3 1.497, N4 1.409
C3: C2 1.497, H17 1.091, H18 1.088, H19 1.089
N4: C2 1.409, C5 1.279
C5: N4 1.279, C6 1.454, H20 1.089
C6: C5 1.454, C7 1.341, H21 1.080
C7: C6 1.341, O8 1.354, H22 1.081
O8: C7 1.354, C9 1.389
C9: O8 1.389, C10 1.386, C14 1.386
C10: C9 1.386, C11 1.390, H23 1.081
C11: C10 1.390, C12 1.391, H24 1.082
C12: C11 1.391, C13 1.391, H25 1.080
C13: C12 1.391, C14 1.391, H26 1.080
C14: C9 1.386, C13 1.391, H27 1.081

Double bonds: C1=C2, N4=C5, C6=C7
Aromatic bonds: C9:C10, C9:C14, C10:C11, C11:C12, C12:C13, C13:C14

SMILES: C=C(C)/N=C\C=C\Oc1ccccc1